# Computed conformers (isolated molecules, atoms numbered as in the SMILES, hydrogens last, ±0.4 kJ/mol)

## COC[C@](N)(O)[S@](C)=O

conformer: shape | relative energy (kJ/mol)
1: C1-O2-C3-C4 84°; O2-C3-C4-N5 54°; C3-C4-N5-H15 -157°; C3-C4-O6-H17 -82°; C3-C4-S7-C8 -167°; hydrogen bond N5-H···O2 2.29 Å; hydrogen bond O6-H···O9 1.94 Å | 0.0
2: C1-O2-C3-C4 -178°; O2-C3-C4-N5 -64°; C3-C4-N5-H15 -62°; C3-C4-O6-H17 -160°; C3-C4-S7-C8 -87°; hydrogen bond O6-H···O9 2.08 Å | 9.3
3: C1-O2-C3-C4 89°; O2-C3-C4-N5 -64°; C3-C4-N5-H15 176°; C3-C4-O6-H17 -165°; C3-C4-S7-C8 -81°; hydrogen bond O6-H···O9 2.18 Å | 10.4
4: C1-O2-C3-C4 81°; O2-C3-C4-N5 49°; C3-C4-N5-H15 -45°; C3-C4-O6-H17 -155°; C3-C4-S7-C8 -88°; hydrogen bond O6-H···O9 2.00 Å | 11.0
5: C1-O2-C3-C4 178°; O2-C3-C4-N5 51°; C3-C4-N5-H15 -53°; C3-C4-O6-H17 -160°; C3-C4-S7-C8 -84°; hydrogen bond O6-H···O9 2.09 Å | 12.6

## COC[C@](N)(O)[S@@](C)=O

1: C1-O2-C3-C4 86°; O2-C3-C4-N5 -79°; C3-C4-N5-H15 175°; C3-C4-O6-H17 -159°; C3-C4-S7-C8 51°; hydrogen bond O6-H···O9 2.01 Å | 0.0
2: C1-O2-C3-C4 -180°; O2-C3-C4-N5 170°; C3-C4-N5-H15 82°; C3-C4-O6-H17 -31°; C3-C4-S7-C8 175°; hydrogen bond O6-H···O2 2.09 Å | 1.3
3: C1-O2-C3-C4 177°; O2-C3-C4-N5 -73°; C3-C4-N5-H15 175°; C3-C4-O6-H17 -159°; C3-C4-S7-C8 50°; hydrogen bond O6-H···O9 1.99 Å | 3.1
4: C1-O2-C3-C4 179°; O2-C3-C4-N5 -37°; C3-C4-N5-H15 -150°; C3-C4-O6-H17 -81°; C3-C4-S7-C8 -45°; hydrogen bond O6-H···O9 2.11 Å | 6.6
5: C1-O2-C3-C4 -180°; O2-C3-C4-N5 -55°; C3-C4-N5-H15 36°; C3-C4-O6-H17 113°; C3-C4-S7-C8 87°; hydrogen bond N5-H···O9 2.19 Å | 7.3

## COCC[C@](N)(O)[C@H]1CO1

1: C1-O2-C3-C4 178°; O2-C3-C4-C5 -60°; C3-C4-C5-N6 -173°; C4-C5-N6-H18 -67°; C4-C5-O7-H20 -37°; hydrogen bond O7-H···O2 1.90 Å | 0.0
2: C1-O2-C3-C4 178°; O2-C3-C4-C5 179°; C3-C4-C5-N6 176°; C4-C5-N6-H18 -64°; C4-C5-O7-H20 -171°; hydrogen bond O7-H···O10 2.26 Å | 1.0
3: C1-O2-C3-C4 180°; O2-C3-C4-C5 55°; C3-C4-C5-N6 51°; C4-C5-N6-H18 173°; C4-C5-O7-H20 48°; hydrogen bond O7-H···O2 1.97 Å | 1.1
4: C1-O2-C3-C4 -79°; O2-C3-C4-C5 -61°; C3-C4-C5-N6 -177°; C4-C5-N6-H18 -68°; C4-C5-O7-H20 -40°; hydrogen bond O7-H···O2 1.91 Å | 4.8
5: C1-O2-C3-C4 80°; O2-C3-C4-C5 177°; C3-C4-C5-N6 177°; C4-C5-N6-H18 177°; C4-C5-O7-H20 -171°; hydrogen bond O7-H···O10 2.26 Å | 6.2